## Computed bonds broken and formed (gas phase, 298.15 K, bond dissociation enthalpies in kcal/mol, machine-learned potential, ±0.5 kcal/mol)

C[N+]([O-])=Cc1ccco1 + Cl -> [O-][N+](=Cc1ccco1)CCl + [H][H]
Broken: C-H in C[N+]([O-])=Cc1ccco1 90.6, Cl-H in Cl 103.0
Formed: C-Cl in [O-][N+](=Cc1ccco1)CCl 69.8, H-H in [H][H] 104.1
ΔH = 193.6 - 173.9 = 19.7 kcal/mol

OOC1CC(F)CO1 + [H][H] -> FC1CCOC1 + OO
Broken: C-O in OOC1CC(F)CO1 75.0, H-H in [H][H] 104.1
Formed: C-H in FC1CCOC1 94.6, O-H in OO 86.9
ΔH = 179.1 - 181.5 = -2.4 kcal/mol

O=C(O)C1CC=CCC1 + S -> SC1CC=CCC1 + O=CO
Broken: C-C in O=C(O)C1CC=CCC1 91.7, S-H in S 90.9
Formed: C-S in SC1CC=CCC1 74.7, C-H in O=CO 98.4
ΔH = 182.6 - 173.1 = 9.5 kcal/mol

COOCCCO + [H][H] -> OCCCOO + C
Broken: O-C in COOCCCO 66.3, H-H in [H][H] 104.1
Formed: O-H in OCCCOO 85.9, C-H in C 104.7
ΔH = 170.4 - 190.6 = -20.2 kcal/mol